Calculated geometry (isolated molecules, Å, at the energy minimum)

C[C@@]1(C(=O)O)CSCN1, C5H9NO2S

18
C[C@@]1(C(=O)O)CSCN1
C 1.324 -0.861 0.931
C 0.176 -0.081 0.300
C -1.115 -0.541 1.002
O -1.496 -0.088 2.044
O -1.739 -1.552 0.384
C 0.366 1.437 0.468
S -0.297 2.230 -1.026
C -0.747 0.610 -1.761
N 0.063 -0.410 -1.123
H 1.401 -0.614 1.987
H 2.262 -0.595 0.442
H 1.166 -1.934 0.833
H -1.253 -1.692 -0.449
H 1.425 1.675 0.549
H -0.154 1.784 1.356
H -1.800 0.413 -1.572
H -0.571 0.632 -2.832
H 0.989 -0.414 -1.533

Rotational constants (GHz): 2.117, 1.127, 1.104

C[C@@]1(C(=O)O)SNC[C@H]1C#N, C6H8N2O2S

19
C[C@@]1(C(=O)O)SNC[C@H]1C#N
C -1.094 0.716 1.429
C -0.391 -0.102 0.360
C -0.004 -1.496 0.797
O 0.880 -2.141 0.284
O -0.785 -1.980 1.773
S -1.538 -0.412 -1.058
N -0.281 -0.595 -2.177
C 0.677 0.457 -1.871
C 0.847 0.556 -0.319
C 1.035 1.946 0.085
N 1.180 3.056 0.376
H -1.366 1.689 1.028
H -1.993 0.205 1.764
H -0.445 0.863 2.291
H -0.505 -2.893 1.917
H 0.145 -1.508 -2.053
H 1.628 0.249 -2.357
H 0.280 1.397 -2.246
H 1.731 -0.006 -0.024

Rotational constants (GHz): 1.300, 0.913, 0.756